Calculated acidities (isolated molecules, 298.15 K, ±2 kJ/mol)

CCCC=CCNC(C)=O:

{"ion_formed": "CCCC=CC[N-]C(C)=O", "atom": "N", "deprotonation_enthalpy_kj_per_mol": 1499.4}
{"ion_formed": "[CH2-]C(=O)NCC=CCCC", "atom": "C", "deprotonation_enthalpy_kj_per_mol": 1570.6}

CCCC=CCOC(C)=O:

{"ion_formed": "[CH2-]C(=O)OCC=CCCC", "atom": "C", "deprotonation_enthalpy_kj_per_mol": 1552.7}

CCCC=CCOS(C)(=O)=O:

{"ion_formed": "[CH2-]S(=O)(=O)OCC=CCCC", "atom": "C", "deprotonation_enthalpy_kj_per_mol": 1517.5}

CCCC=CCS:

{"ion_formed": "CCCC=CC[S-]", "atom": "S", "deprotonation_enthalpy_kj_per_mol": 1473.7}

CCCC=CCS(C)(=O)=O:

{"ion_formed": "CCCC=C[CH-]S(C)(=O)=O", "atom": "C", "deprotonation_enthalpy_kj_per_mol": 1484.7}
{"ion_formed": "[CH2-]S(=O)(=O)CC=CCCC", "atom": "C", "deprotonation_enthalpy_kj_per_mol": 1529.3}